Computed positions (Å), relaxed molecules. Atoms in the order of the SMILES, hydrogens last

# CC(=N)OCBr

atom  x (Å)   y (Å)   z (Å)
C1    0.341   1.534   0.908
C2    0.380   0.310   0.050
N3    1.317   -0.136  -0.678
O4    -0.800  -0.353  0.124
C5    -0.855  -1.521  -0.665
Br6   -2.620  -2.258  -0.451
H7    -0.465  2.186   0.580
H8    1.285   2.068   0.853
H9    0.141   1.254   1.940
H10   2.125   0.473   -0.622
H11   -0.711  -1.296  -1.714
H12   -0.140  -2.261  -0.323

# FC/N=C\C=C\C1CC1

atom  x (Å)   y (Å)   z (Å)
F1    -1.360  -2.506  -0.662
C2    -2.390  -2.479  0.284
N3    -2.451  -1.361  1.143
C4    -1.701  -0.331  1.107
C5    -0.594  0.030   0.222
C6    0.037   1.198   0.410
C7    1.192   1.696   -0.361
C8    2.564   1.119   -0.080
C9    1.883   0.851   -1.388
H10   -3.324  -2.536  -0.273
H11   -2.268  -3.373  0.893
H12   -1.923  0.420   1.865
H13   -0.312  -0.640  -0.572
H14   -0.305  1.841   1.217
H15   1.180   2.762   -0.549
H16   3.402   1.797   -0.065
H17   2.607   0.309   0.633
H18   2.259   1.352   -2.266
H19   1.507   -0.146  -1.561